# Enthalpies of homolysis, calculated (isolated molecules, 298.15 K, some bonds left out, machine-learned potential, ±2 kJ/mol)

## CCc1cc2cncnc2cc1C(=O)C1CCCC1P(C)C

bond: radicals formed, enthalpy of homolysis (kJ/mol)
C-C: [CH3] + [CH2]c1cc2cncnc2cc1C(=O)C1CCCC1P(C)C, 323.7
C-C: [CH2]C + CP(C)C1CCCC1C(=O)c1[c]cc2cncnc2c1, 419.3
C-C: CCc1[c]cc2ncncc2c1 + CP(C)C1CCCC1[C]=O, 395.7
C-C: CCc1cc2cncnc2cc1[C]=O + CP(C)C1[CH]CCC1, 336.1
C-P: CCc1cc2cncnc2cc1C(=O)C1[CH]CCC1 + C[P]C, 291.4
C-P: CCc1cc2cncnc2cc1C(=O)C1CCCC1[P]C + [CH3], 313.0
C-H: [CH2]Cc1cc2cncnc2cc1C(=O)C1CCCC1P(C)C + [H], 425.0
C-H: C[CH]c1cc2cncnc2cc1C(=O)C1CCCC1P(C)C + [H], 363.3
C-H: CCc1[c]c2cncnc2cc1C(=O)C1CCCC1P(C)C + [H], 470.0
C-H: CCc1cc2[c]ncnc2cc1C(=O)C1CCCC1P(C)C + [H], 441.5
C-H: CCc1cc2cn[c]nc2cc1C(=O)C1CCCC1P(C)C + [H], 455.6
C-H: CCc1cc2cncnc2[c]c1C(=O)C1CCCC1P(C)C + [H], 473.6
C-H: CCc1cc2cncnc2cc1C(=O)[C]1CCCC1P(C)C + [H], 353.1
C-H: CCc1cc2cncnc2cc1C(=O)C1[CH]CCC1P(C)C + [H], 408.9
C-H: CCc1cc2cncnc2cc1C(=O)C1C[CH]CC1P(C)C + [H], 405.7
C-H: CCc1cc2cncnc2cc1C(=O)C1CC[CH]C1P(C)C + [H], 395.0
C-H: CCc1cc2cncnc2cc1C(=O)C1CCC[C]1P(C)C + [H], 378.1
C-H: [CH2]P(C)C1CCCC1C(=O)c1cc2ncncc2cc1CC + [H], 413.7

## C=CC(C)(C)CO

C-C: [CH]=C + C[C](C)CO, 414.1
C-C: C=C[C](C)CO + [CH3], 312.5
C-C: C=C[C](C)C + [CH2]O, 297.4
C-O: [CH2]C(C)(C)C=C + [OH], 402.4
C-H: [CH]=CC(C)(C)CO + [H], 464.6
C-H: C=[C]C(C)(C)CO + [H], 450.2
C-H: [CH2]C(C)(C=C)CO + [H], 428.8
C-H: C=CC(C)(C)[CH]O + [H], 399.7
O-H: C=CC(C)(C)C[O] + [H], 441.5

## OCc1cscc1Cc1ccccc1

C-O: [OH] + [CH2]c1cscc1Cc1ccccc1, 346.4
C-C: [CH2]O + [c]1cscc1Cc1ccccc1, 432.1
C-C: OCc1[c]csc1 + [CH2]c1ccccc1, 400.5
C-C: [CH2]c1cscc1CO + [c]1ccccc1, 386.2
O-H: [O]Cc1cscc1Cc1ccccc1 + [H], 442.5
C-H: O[CH]c1cscc1Cc1ccccc1 + [H], 355.4
C-H: OCc1[c]scc1Cc1ccccc1 + [H], 492.7
C-H: OCc1cs[c]c1Cc1ccccc1 + [H], 492.3
C-H: OCc1cscc1[CH]c1ccccc1 + [H], 351.1
C-H: OCc1cscc1Cc1[c]cccc1 + [H], 471.6
C-H: OCc1cscc1Cc1c[c]ccc1 + [H], 471.5
C-H: OCc1cscc1Cc1cc[c]cc1 + [H], 473.2

## CC(C)(C)c1cccc(S(C)(=O)=O)c1

C-C: [CH3] + C[C](C)c1cccc(S(C)(=O)=O)c1, 317.6
C-C: C[C](C)C + CS(=O)(=O)c1c[c]ccc1, 416.4
C-S: CC(C)(C)c1c[c]ccc1 + C[S](=O)=O, 349.1
C-S: CC(C)(C)c1cccc([S](=O)=O)c1 + [CH3], 299.4
C-H: [CH2]C(C)(C)c1cccc(S(C)(=O)=O)c1 + [H], 427.0
C-H: CC(C)(C)c1[c]ccc(S(C)(=O)=O)c1 + [H], 467.2
C-H: CC(C)(C)c1c[c]cc(S(C)(=O)=O)c1 + [H], 472.0
C-H: CC(C)(C)c1cc[c]c(S(C)(=O)=O)c1 + [H], 479.9
C-H: [CH2]S(=O)(=O)c1cccc(C(C)(C)C)c1 + [H], 436.3
C-H: CC(C)(C)c1[c]c(S(C)(=O)=O)ccc1 + [H], 472.6

## O=S(=O)(O)Cc1ccco1

O-S: O=[S](=O)Cc1ccco1 + [OH], 375.0
C-S: O=[S](=O)O + [CH2]c1ccco1, 261.1
C-C: [CH2]S(=O)(=O)O + [c]1ccco1, 477.4
O-H: [O]S(=O)(=O)Cc1ccco1 + [H], 456.8
C-H: O=S(=O)(O)[CH]c1ccco1 + [H], 361.2
C-H: O=S(=O)(O)Cc1[c]cco1 + [H], 504.9
C-H: O=S(=O)(O)Cc1c[c]co1 + [H], 504.2
C-H: O=S(=O)(O)Cc1cc[c]o1 + [H], 504.2

## Clc1cscc1C1CC1

C-Cl: [Cl] + [c]1cscc1C1CC1, 409.3
C-C: Clc1[c]csc1 + [CH]1CC1, 490.6
C-H: Clc1[c]scc1C1CC1 + [H], 499.0
C-H: Clc1cs[c]c1C1CC1 + [H], 492.4
C-H: Clc1cscc1[C]1CC1 + [H], 412.4
C-H: Clc1cscc1C1[CH]C1 + [H], 455.2

## CC(=O)C=C(O)N(C)C

C-C: [CH3] + CN(C)C(O)=C[C]=O, 377.4
C-C: C[C]=O + [CH]=C(O)N(C)C, 493.0
C-O: CC(=O)C=[C]N(C)C + [OH], 507.1
C-N: C[N]C(O)=CC(C)=O + [CH3], 316.9
C-H: CC(=O)[C]=C(O)N(C)C + [H], 489.6
O-H: CC(=O)C=C([O])N(C)C + [H], 385.2
C-H: [CH2]N(C)C(O)=CC(C)=O + [H], 387.0

## C=CN1CCC(Br)CC1

C-N: [CH]=C + BrC1CC[N]CC1, 406.1
C-Br: C=CN1CC[CH]CC1 + [Br], 301.5
C-H: [CH]=CN1CCC(Br)CC1 + [H], 475.3
C-H: C=[C]N1CCC(Br)CC1 + [H], 448.5
C-H: C=CN1[CH]CC(Br)CC1 + [H], 386.9
C-H: C=CN1C[CH]C(Br)CC1 + [H], 405.9
C-H: C=CN1CC[C](Br)CC1 + [H], 409.6